Relaxed molecules, calculated positions (bohr). Atoms in the order of the SMILES, hydrogens last

| atom | x (bohr) | y (bohr) | z (bohr) |
| --- | --- | --- | --- |
| C1 | -3.147 | 6.117 | 1.860 |
| C2 | -0.891 | 5.709 | 0.827 |
| C3 | 1.097 | 3.889 | 1.738 |
| S4 | 0.111 | 1.849 | 4.351 |
| C5 | -1.940 | -0.216 | 2.768 |
| C6 | -1.802 | -2.721 | 3.043 |
| C7 | -3.604 | -4.533 | 1.834 |
| C8 | -2.311 | -6.050 | -0.249 |
| O9 | -1.585 | -4.515 | -2.314 |
| C10 | 2.232 | 2.330 | -0.364 |
| C11 | 0.824 | 1.670 | -2.489 |
| C12 | 1.868 | 0.150 | -4.369 |
| C13 | 4.333 | -0.725 | -4.136 |
| C14 | 5.752 | -0.069 | -2.019 |
| C15 | 4.704 | 1.442 | -0.149 |
| H16 | -3.764 | 5.085 | 3.512 |
| H17 | -4.407 | 7.515 | 1.073 |
| H18 | -0.335 | 6.787 | -0.826 |
| H19 | 2.618 | 4.986 | 2.607 |
| H20 | -3.428 | 0.634 | 1.642 |
| H21 | -0.264 | -3.513 | 4.147 |
| H22 | -5.203 | -3.518 | 1.023 |
| H23 | -4.337 | -5.849 | 3.249 |
| H24 | -0.680 | -7.059 | 0.528 |
| H25 | -3.613 | -7.444 | -1.012 |
| H26 | -0.486 | -3.200 | -1.699 |
| H27 | -1.100 | 2.337 | -2.679 |
| H28 | 0.744 | -0.367 | -5.993 |
| H29 | 5.140 | -1.911 | -5.589 |
| H30 | 7.672 | -0.741 | -1.826 |
| H31 | 5.800 | 1.924 | 1.510 |

Bonds of each atom but hydrogen, with their lengths:
C1: C2 2.515, H16 2.043, H17 2.040
C2: C1 2.515, C3 2.845, H18 2.050
C3: C2 2.845, S4 3.459, C10 2.853, H19 2.067
S4: C3 3.459, C5 3.313
C5: S4 3.313, C6 2.524, H20 2.050
C6: C5 2.524, C7 2.827, H21 2.052
C7: C6 2.827, C8 2.883, H22 2.060, H23 2.067
C8: C7 2.883, O9 2.673, H24 2.069, H25 2.054
O9: C8 2.673, H26 1.821
C10: C3 2.853, C11 2.633, C15 2.635
C11: C10 2.633, C12 2.633, H27 2.045
C12: C11 2.633, C13 2.626, H28 2.042
C13: C12 2.626, C14 2.632, H29 2.042
C14: C13 2.632, C15 2.623, H30 2.043
C15: C10 2.635, C14 2.623, H31 2.046

Double bonds: C1=C2, C5=C6
Aromatic bonds: C10:C11, C10:C15, C11:C12, C12:C13, C13:C14, C14:C15

SMILES: C=C[C@@H](S/C=C/CCO)c1ccccc1


| atom | x (bohr) | y (bohr) | z (bohr) |
| --- | --- | --- | --- |
| Cl1 | -5.208 | 6.464 | -8.880 |
| C2 | -3.894 | 4.231 | -6.883 |
| C3 | -4.399 | 4.340 | -4.313 |
| C4 | -3.337 | 2.541 | -2.722 |
| C5 | -1.775 | 0.633 | -3.665 |
| C6 | -0.650 | -1.270 | -1.957 |
| C7 | -0.459 | -3.800 | -2.689 |
| C8 | 0.593 | -5.566 | -1.063 |
| C9 | 1.464 | -4.833 | 1.307 |
| C10 | 1.300 | -2.322 | 2.082 |
| C11 | 2.277 | -1.515 | 4.612 |
| C12 | 4.314 | 0.586 | 4.781 |
| C13 | 3.046 | 1.497 | 7.243 |
| C14 | 0.620 | 0.129 | 6.379 |
| C15 | 0.240 | -0.566 | 0.424 |
| C16 | -1.306 | 0.569 | -6.262 |
| C17 | -2.353 | 2.354 | -7.877 |
| H18 | -5.619 | 5.800 | -3.576 |
| H19 | -3.763 | 2.598 | -0.725 |
| H20 | -1.178 | -4.384 | -4.511 |
| H21 | 0.723 | -7.524 | -1.634 |
| H22 | 2.282 | -6.220 | 2.568 |
| H23 | 2.934 | -3.172 | 5.648 |
| H24 | 4.065 | 1.955 | 3.264 |
| H25 | 6.283 | -0.003 | 4.845 |
| H26 | 3.871 | 0.579 | 8.891 |
| H27 | 2.941 | 3.521 | 7.582 |
| H28 | -0.588 | 1.383 | 5.282 |
| H29 | -0.523 | -0.843 | 7.787 |
| H30 | 0.140 | 1.405 | 0.971 |
| H31 | -0.072 | -0.868 | -7.031 |
| H32 | -1.973 | 2.308 | -9.881 |

Bonds of each atom but hydrogen, with their lengths:
Cl1: C2 3.271
C2: Cl1 3.271, C3 2.621, C17 2.624
C3: C2 2.621, C4 2.626, H18 2.040
C4: C3 2.626, C5 2.640, H19 2.043
C5: C4 2.640, C6 2.794, C16 2.640
C6: C5 2.794, C7 2.641, C15 2.638
C7: C6 2.641, C8 2.621, H20 2.044
C8: C7 2.621, C9 2.629, H21 2.044
C9: C8 2.629, C10 2.633, H22 2.045
C10: C9 2.633, C11 2.830, C15 2.637
C11: C10 2.830, C12 2.931, C14 2.928, H23 2.062
C12: C11 2.931, C13 2.915, H24 2.059, H25 2.056
C13: C12 2.915, C14 2.916, H26 2.059, H27 2.055
C14: C11 2.928, C13 2.916, H28 2.058, H29 2.058
C15: C6 2.638, C10 2.637, H30 2.048
C16: C5 2.640, C17 2.625, H31 2.044
C17: C2 2.624, C16 2.625, H32 2.040

Aromatic bonds: C2:C3, C2:C17, C3:C4, C4:C5, C5:C16, C6:C7, C6:C15, C7:C8, C8:C9, C9:C10, C10:C15, C16:C17

SMILES: Clc1ccc(-c2cccc(C3CCC3)c2)cc1


| atom | x (bohr) | y (bohr) | z (bohr) |
| --- | --- | --- | --- |
| O1 | -2.170 | 8.332 | -3.632 |
| C2 | -0.632 | 6.748 | -3.114 |
| O3 | 1.799 | 6.992 | -3.701 |
| C4 | -1.440 | 4.338 | -1.757 |
| C5 | 0.538 | 2.453 | -0.930 |
| O6 | 2.776 | 2.691 | -1.460 |
| C7 | -0.412 | 0.290 | 0.542 |
| C8 | 1.164 | -1.517 | 1.348 |
| C9 | 0.383 | -3.788 | 2.795 |
| O10 | -2.149 | -3.699 | 3.681 |
| Si11 | 0.597 | -6.718 | 0.717 |
| H12 | 2.703 | 5.506 | -3.065 |
| H13 | -2.555 | 4.898 | -0.118 |
| H14 | -2.768 | 3.357 | -2.997 |
| H15 | -2.418 | 0.189 | 0.932 |
| H16 | 3.154 | -1.350 | 0.879 |
| H17 | 1.715 | -4.071 | 4.359 |
| H18 | -2.287 | -2.362 | 4.901 |
| H19 | 0.071 | -8.963 | 2.274 |
| H20 | -1.257 | -6.471 | -1.342 |
| H21 | 3.181 | -6.851 | -0.318 |

Bonds of each atom but hydrogen, with their lengths:
O1: C2 2.268
C2: O1 2.268, O3 2.513, C4 2.881
O3: C2 2.513, H12 1.852
C4: C2 2.881, C5 2.855, H13 2.060, H14 2.065
C5: C4 2.855, O6 2.312, C7 2.783
O6: C5 2.312
C7: C5 2.783, C8 2.530, H15 2.046
C8: C7 2.530, C9 2.804, H16 2.051
C9: C8 2.804, O10 2.684, Si11 3.598, H17 2.074
O10: C9 2.684, H18 1.815
Si11: C9 3.598, H19 2.782, H20 2.782, H21 2.787

Double bonds: O1=C2, C5=O6, C7=C8

SMILES: O=C(O)CC(=O)/C=C/[C@@H](O)[SiH3]